## Reaction thermochemistry (computed, gas phase, 298.15 K, from a machine-learned potential, ±2 kJ/mol)

| reaction | reaction enthalpy (kJ/mol) | ΔG (kJ/mol) |
| --- | --- | --- |
| ClCN1CCCO1 + Cl ⇌ CN1CCCO1 + ClCl | 128.4 | 126.8 |
| CN1CCC(Cl)O1 + Cl ⇌ CN1CCCO1 + ClCl | 139.5 | 137.3 |